Effects of one substituent (calculated, gas phase, 298.15 K, ±2 kJ/mol)

**Bond dissociation enthalpy**

substituent: molecule, product, bond dissociation enthalpy (kJ/mol)
- H: CNC(=O)NC[N+](=O)[O-], CNC(=O)[N]C[N+](=O)[O-] + [H], 446.2
- methyl: CCNC(=O)NC[N+](=O)[O-], CCNC(=O)[N]C[N+](=O)[O-] + [H], 446.3
- isopropyl: CC(C)CNC(=O)NC[N+](=O)[O-], CC(C)CNC(=O)[N]C[N+](=O)[O-] + [H], 447.6
- amino: NCNC(=O)NC[N+](=O)[O-], NCNC(=O)[N]C[N+](=O)[O-] + [H], 448.7
- methylthio: CSCNC(=O)NC[N+](=O)[O-], CSCNC(=O)[N]C[N+](=O)[O-] + [H], 450.6
- methoxycarbonyl: COC(=O)CNC(=O)NC[N+](=O)[O-], COC(=O)CNC(=O)[N]C[N+](=O)[O-] + [H], 450.9
- mercapto: O=C(NCS)NC[N+](=O)[O-], O=C([N]C[N+](=O)[O-])NCS + [H], 451.3
- trifluoromethyl: O=C(NC[N+](=O)[O-])NCC(F)(F)F, O=C([N]C[N+](=O)[O-])NCC(F)(F)F + [H], 451.5
- chloro: O=C(NCCl)NC[N+](=O)[O-], O=C([N]C[N+](=O)[O-])NCCl + [H], 452.3
- methylsulfonyl: CS(=O)(=O)CNC(=O)NC[N+](=O)[O-], CS(=O)(=O)CNC(=O)[N]C[N+](=O)[O-] + [H], 454.9
- aminomethyl: NCCNC(=O)NC[N+](=O)[O-], NCCNC(=O)[N]C[N+](=O)[O-] + [H], 456.6
- methoxy: COCNC(=O)NC[N+](=O)[O-], COCNC(=O)[N]C[N+](=O)[O-] + [H], 462.0

- dimethylamino: CC(=O)NCC(=O)c1cccc(N(C)C)c1, CC(=O)NCC(=O)c1cc[c]c(N(C)C)c1 + [H], 466.0
- tert-butyl: CC(=O)NCC(=O)c1cccc(C(C)(C)C)c1, CC(=O)NCC(=O)c1cc[c]c(C(C)(C)C)c1 + [H], 466.5
- vinyl: C=Cc1cccc(C(=O)CNC(C)=O)c1, C=Cc1[c]ccc(C(=O)CNC(C)=O)c1 + [H], 470.0
- cyclopropyl: CC(=O)NCC(=O)c1cccc(C2CC2)c1, CC(=O)NCC(=O)c1cc[c]c(C2CC2)c1 + [H], 470.4
- acetyl: CC(=O)NCC(=O)c1cccc(C(C)=O)c1, CC(=O)NCC(=O)c1cc[c]c(C(C)=O)c1 + [H], 470.8
- aminomethyl: CC(=O)NCC(=O)c1cccc(CN)c1, CC(=O)NCC(=O)c1cc[c]c(CN)c1 + [H], 471.4
- methoxy: COc1cccc(C(=O)CNC(C)=O)c1, COc1[c]ccc(C(=O)CNC(C)=O)c1 + [H], 472.6
- amino: CC(=O)NCC(=O)c1cccc(N)c1, CC(=O)NCC(=O)c1cc[c]c(N)c1 + [H], 474.2
- mercapto: CC(=O)NCC(=O)c1cccc(S)c1, CC(=O)NCC(=O)c1cc[c]c(S)c1 + [H], 475.1
- carboxy: CC(=O)NCC(=O)c1cccc(C(=O)O)c1, CC(=O)NCC(=O)c1cc[c]c(C(=O)O)c1 + [H], 477.5
- methylsulfonyl: CC(=O)NCC(=O)c1cccc(S(C)(=O)=O)c1, CC(=O)NCC(=O)c1cc[c]c(S(C)(=O)=O)c1 + [H], 479.8
- nitro: CC(=O)NCC(=O)c1cccc([N+](=O)[O-])c1, CC(=O)NCC(=O)c1cc[c]c([N+](=O)[O-])c1 + [H], 484.6

**Imine formation with methylamine with CN**

substituent: molecule, product, reaction enthalpy (kJ/mol)
- chloro: O=C(CCl)C(O)O, CN=C(CCl)C(O)O + O, -17.3
- trifluoromethoxy: O=C(COC(F)(F)F)C(O)O, CN=C(COC(F)(F)F)C(O)O + O, -16.5
- acetoxy: CC(=O)OCC(=O)C(O)O, CN=C(COC(C)=O)C(O)O + O, -13.4
- propynyl: CC#CCC(=O)C(O)O, CC#CCC(=NC)C(O)O + O, -13.0
- 4-pyridyl: O=C(Cc1ccncc1)C(O)O, CN=C(Cc1ccncc1)C(O)O + O, -12.5
- H: CC(=O)C(O)O, CN=C(C)C(O)O + O, -11.3
- aminomethyl: NCCC(=O)C(O)O, CN=C(CCN)C(O)O + O, -7.9